## Computed bond dissociation enthalpies (isolated molecules, 298.15 K, machine-learned potential, ±0.6 kcal/mol)

### C=Cc1cc(C(C)=O)cc(SC)n1

| bond | radicals formed | bond dissociation enthalpy (kcal/mol) |
| --- | --- | --- |
| C-S | C=Cc1cc(C(C)=O)cc([S])n1 + methyl radical ([CH3]) | 74.4 |
| C-S | C=Cc1cc(C(C)=O)c[c]n1 + C[S] | 84.6 |
| C-C | C=Cc1cc([C]=O)cc(SC)n1 + methyl radical ([CH3]) | 86.1 |
| C-H | [CH2]Sc1cc(C(C)=O)cc(C=C)n1 + hydrogen atom ([H]) | 94.8 |
| C-C | C=Cc1c[c]cc(SC)n1 + acetyl radical (C[C]=O) | 96.4 |
| C-H | [CH2]C(=O)c1cc(C=C)nc(SC)c1 + hydrogen atom ([H]) | 96.4 |
| C-H | C=[C]c1cc(C(C)=O)cc(SC)n1 + hydrogen atom ([H]) | 106.0 |
| C-H | [CH]=Cc1cc(C(C)=O)cc(SC)n1 + hydrogen atom ([H]) | 112.2 |
| C-H | C=Cc1cc(C(C)=O)[c]c(SC)n1 + hydrogen atom ([H]) | 113.2 |
| C-H | C=Cc1[c]c(C(C)=O)cc(SC)n1 + hydrogen atom ([H]) | 113.6 |
| C-C | vinyl radical ([CH]=C) + CSc1cc(C(C)=O)c[c]n1 | 113.8 |

### C=Cc1cc(C(C)=O)nc(C2CC2)c1

| bond | radicals formed | bond dissociation enthalpy (kcal/mol) |
| --- | --- | --- |
| C-C | C=Cc1cc([C]=O)nc(C2CC2)c1 + methyl radical ([CH3]) | 88.3 |
| C-C | C=Cc1c[c]nc(C2CC2)c1 + acetyl radical (C[C]=O) | 94.2 |
| C-H | [CH2]C(=O)c1cc(C=C)cc(C2CC2)n1 + hydrogen atom ([H]) | 95.6 |
| C-H | C=Cc1cc([C]2CC2)nc(C(C)=O)c1 + hydrogen atom ([H]) | 101.2 |
| C-H | C=[C]c1cc(C(C)=O)nc(C2CC2)c1 + hydrogen atom ([H]) | 104.1 |
| C-H | C=Cc1cc(C(C)=O)nc(C2[CH]C2)c1 + hydrogen atom ([H]) | 109.0 |
| C-C | C=Cc1c[c]nc(C(C)=O)c1 + [CH]1CC1 | 111.6 |
| C-H | [CH]=Cc1cc(C(C)=O)nc(C2CC2)c1 + hydrogen atom ([H]) | 112.1 |
| C-H | C=Cc1[c]c(C2CC2)nc(C(C)=O)c1 + hydrogen atom ([H]) | 113.0 |
| C-H | C=Cc1[c]c(C(C)=O)nc(C2CC2)c1 + hydrogen atom ([H]) | 115.0 |
| C-C | vinyl radical ([CH]=C) + CC(=O)c1c[c]cc(C2CC2)n1 | 115.8 |